Proton affinities of C=C(C=Cc1ccncc1)c1ccc(Cl)cc1, calculated (isolated molecules, 298.15 K, from a machine-learned potential, ±0.6 kcal/mol):

ion formed,atom,proton affinity (kcal/mol)
C=C(C=Cc1cc[nH+]cc1)c1ccc(Cl)cc1,N,229.6